Computed geometry (isolated molecules, Å, at the energy minimum):

31
C9H18O3S
H -1.194 -1.752 2.943
H -2.962 0.418 -1.168
H -0.657 -1.712 -0.716
C -1.547 -1.583 1.929
H -2.632 -1.693 1.907
H 1.237 1.493 -1.483
C 1.060 -0.426 -0.621
H -3.443 0.469 0.535
S 1.775 -1.420 0.767
C -0.950 1.609 0.210
C 2.951 -0.787 -2.067
H 3.548 -1.104 -1.211
O -1.158 -0.265 1.589
O 1.568 -0.976 -1.825
H 0.255 0.838 2.130
H -1.179 2.019 -0.776
O 0.854 1.544 1.853
H 2.002 -0.393 1.594
C 0.528 1.834 0.500
H -1.085 -2.324 1.279
H -3.083 -1.078 -0.250
H -1.555 2.141 0.945
H -0.711 -0.309 -1.759
H 2.445 1.196 -0.231
H 3.178 0.254 -2.301
C -0.447 -0.643 -0.752
H 0.752 2.893 0.364
H 3.192 -1.405 -2.927
C -2.798 -0.028 -0.188
C -1.340 0.133 0.220
C 1.396 1.058 -0.491

Structure: CO[C@@]1(C)C[C@@H](O)C[C@](S)(OC)C1